A distorted molecule: calculated positions (Å), displacements from the relaxed shape (Å), forces (eV/Å, ±0.009) and work on the way back, half of force times distance (eV); atoms in the order of the SMILES, hydrogens last

C=C(C)C[C@@](N)(O)CCO:

Positions:
C1 -2.576 -1.109 -0.010
C2 -1.310 -1.135 -0.330
C3 -0.469 -2.376 -0.013
C4 -0.618 0.039 -0.911
C5 -0.118 1.077 0.007
N6 0.441 2.176 -0.713
O7 -1.199 1.636 0.844
C8 0.961 0.593 0.988
C9 2.282 0.043 0.360
O10 3.004 1.059 -0.327
H11 -3.151 -0.260 -0.223
H12 -3.080 -1.970 0.504
H13 -0.076 -2.734 -1.001
H14 -1.070 -3.180 0.384
H15 0.371 -2.167 0.627
H16 0.208 -0.327 -1.563
H17 -1.311 0.518 -1.580
H18 -0.236 2.499 -1.356
H19 0.658 2.974 -0.061
H20 -1.641 0.846 1.140
H21 0.559 -0.208 1.637
H22 1.267 1.387 1.638
H23 2.047 -0.798 -0.336
H24 2.905 -0.344 1.086
H25 2.324 1.567 -0.874

Displacements:
C1 0.015 0.001 -0.019
C2 -0.021 0.012 -0.036
C3 -0.007 -0.003 0.026
C4 -0.005 0.002 0.027
C5 -0.017 -0.019 -0.046
N6 0.007 -0.020 0.007
O7 -0.005 0.040 0.023
C8 -0.021 0.002 -0.018
C9 0.035 -0.016 0.018
O10 0.034 0.007 0.026
H11 0.049 -0.013 0.005
H12 0.001 -0.018 0.026
H13 -0.034 0.005 -0.023
H14 -0.008 -0.013 -0.016
H15 -0.008 0.001 0.005
H16 -0.011 -0.036 -0.002
H17 0.016 -0.031 0.006
H18 0.043 -0.040 -0.005
H19 0.004 0.016 0.027
H20 0.032 0.006 -0.038
H21 0.011 -0.021 0.000
H22 0.020 -0.033 -0.027
H23 0.043 -0.023 -0.011
H24 -0.008 -0.013 -0.026
H25 0.008 0.013 -0.015

Forces:
C1 -1.565 -1.646 1.123
C2 1.904 -1.357 1.162
C3 -0.288 0.338 -1.919
C4 0.312 -0.896 -2.018
C5 0.891 1.487 2.800
N6 1.038 0.908 0.742
O7 0.802 -0.558 -1.103
C8 0.775 -1.608 -0.150
C9 -2.209 0.867 -2.331
O10 -1.119 0.626 -0.767
H11 -0.949 1.031 -0.266
H12 0.564 0.948 -0.654
H13 -0.040 0.164 0.855
H14 -0.161 -0.051 0.256
H15 0.263 0.066 0.220
H16 -0.335 0.374 0.488
H17 -0.401 0.377 -0.408
H18 -0.704 0.581 -0.811
H19 -0.405 -1.288 -0.849
H20 -0.647 -0.302 0.523
H21 -0.033 0.384 -0.270
H22 -0.137 0.684 0.334
H23 0.103 0.451 0.336
H24 1.251 -0.633 1.671
H25 1.092 -0.948 1.038

Work:
C1 0.023
C2 0.049
C3 0.024
C4 0.029
C5 0.086
N6 0.003
O7 0.026
C8 0.008
C9 0.067
O10 0.027
H11 0.031
H12 0.017
H13 0.009
H14 0.001
H15 0.000
H16 0.005
H17 0.010
H18 0.025
H19 0.023
H20 0.021
H21 0.004
H22 0.017
H23 0.005
H24 0.023
H25 0.010

Sum of the work: 0.542 eV. Energy above the relaxed shape: 0.542 eV